Electron affinities of radicals, calculated (isolated molecules, 298.15 K, ±2 kJ/mol)

| radical | anion | electron affinity (kJ/mol) |
| --- | --- | --- |
| ON=CC1CC(B(O)O)[N]CN1 | ON=CC1CC(B(O)O)[N-]CN1 | 161.9 |
| C=Cc1ccc([NH])s1 | C=Cc1ccc([NH-])s1 | 164.6 |
| ON=CC1CC(B(O)O)NC[N]1 | ON=CC1CC(B(O)O)NC[N-]1 | 166.5 |
| [O]N=CC1CC(B(O)O)NCN1 | [O-]N=CC1CC(B(O)O)NCN1 | 180.2 |
| [O]B(O)C1CC(C=NO)NCN1 | [O-]B(O)C1CC(C=NO)NCN1 | 309.1 |